**Conformers (calculated, isolated molecules, atoms numbered as in the SMILES, hydrogens last, from a machine-learned potential, ±0.004 eV)**

**CC(=O)C/C=C/P(C)(C)=O**

{"conformer": "1", "shape": "C1-C2-C4-C5 51°; C2-C4-C5-C6 111°; C5-C6-P7-C8 -124°", "delta_e_ev": 0.000}
{"conformer": "2", "shape": "C1-C2-C4-C5 86°; C2-C4-C5-C6 20°; C5-C6-P7-C8 128°", "delta_e_ev": 0.017}
{"conformer": "3", "shape": "C1-C2-C4-C5 173°; C2-C4-C5-C6 117°; C5-C6-P7-C8 119°", "delta_e_ev": 0.028}
{"conformer": "4", "shape": "C1-C2-C4-C5 81°; C2-C4-C5-C6 -111°; C5-C6-P7-C8 -124°", "delta_e_ev": 0.030}
{"conformer": "5", "shape": "C1-C2-C4-C5 -170°; C2-C4-C5-C6 127°; C5-C6-P7-C8 57°", "delta_e_ev": 0.091}

**CC(=O)C/C=C\P(C)(C)=O**

{"conformer": "1", "shape": "C1-C2-C4-C5 163°; C2-C4-C5-C6 -61°; C5-C6-P7-C8 110°", "delta_e_ev": 0.000}
{"conformer": "2", "shape": "C1-C2-C4-C5 -172°; C2-C4-C5-C6 128°; C5-C6-P7-C8 125°", "delta_e_ev": 0.058}
{"conformer": "3", "shape": "C1-C2-C4-C5 -173°; C2-C4-C5-C6 117°; C5-C6-P7-C8 -122°", "delta_e_ev": 0.058}
{"conformer": "4", "shape": "C1-C2-C4-C5 -106°; C2-C4-C5-C6 109°; C5-C6-P7-C8 113°", "delta_e_ev": 0.068}

**CC(=O)C/C=C/c1ccccc1**

{"conformer": "1", "shape": "C1-C2-C4-C5 -87°; C2-C4-C5-C6 115°; C5-C6-C7-C8 -166°", "delta_e_ev": 0.000}
{"conformer": "2", "shape": "C1-C2-C4-C5 -84°; C2-C4-C5-C6 111°; C5-C6-C7-C8 165°", "delta_e_ev": 0.004}
{"conformer": "3", "shape": "C1-C2-C4-C5 -167°; C2-C4-C5-C6 133°; C5-C6-C7-C8 18°", "delta_e_ev": 0.004}
{"conformer": "4", "shape": "C1-C2-C4-C5 -173°; C2-C4-C5-C6 129°; C5-C6-C7-C8 -2°", "delta_e_ev": 0.008}
{"conformer": "5", "shape": "C1-C2-C4-C5 46°; C2-C4-C5-C6 109°; C5-C6-C7-C8 9°", "delta_e_ev": 0.025}

**CC(=O)C/C=C\c1ccccc1**

{"conformer": "1", "shape": "C1-C2-C4-C5 61°; C2-C4-C5-C6 101°; C5-C6-C7-C8 -36°", "delta_e_ev": 0.000}
{"conformer": "2", "shape": "C1-C2-C4-C5 75°; C2-C4-C5-C6 104°; C5-C6-C7-C8 143°", "delta_e_ev": 0.001}
{"conformer": "3", "shape": "C1-C2-C4-C5 172°; C2-C4-C5-C6 -144°; C5-C6-C7-C8 -39°", "delta_e_ev": 0.015}
{"conformer": "4", "shape": "C1-C2-C4-C5 173°; C2-C4-C5-C6 -108°; C5-C6-C7-C8 48°", "delta_e_ev": 0.023}
{"conformer": "5", "shape": "C1-C2-C4-C5 85°; C2-C4-C5-C6 -109°; C5-C6-C7-C8 130°", "delta_e_ev": 0.026}

**CC(=O)CC/C=C\C(C)C**

{"conformer": "1", "shape": "C1-C2-C4-C5 123°; C2-C4-C5-C6 -67°; C4-C5-C6-C7 106°; C6-C7-C8-C9 115°", "delta_e_ev": 0.000}
{"conformer": "2", "shape": "C1-C2-C4-C5 -165°; C2-C4-C5-C6 65°; C4-C5-C6-C7 93°; C6-C7-C8-C9 118°", "delta_e_ev": 0.030}
{"conformer": "3", "shape": "C1-C2-C4-C5 177°; C2-C4-C5-C6 177°; C4-C5-C6-C7 106°; C6-C7-C8-C9 116°", "delta_e_ev": 0.031}
{"conformer": "4", "shape": "C1-C2-C4-C5 178°; C2-C4-C5-C6 -179°; C4-C5-C6-C7 -105°; C6-C7-C8-C9 -120°", "delta_e_ev": 0.032}
{"conformer": "5", "shape": "C1-C2-C4-C5 54°; C2-C4-C5-C6 59°; C4-C5-C6-C7 -126°; C6-C7-C8-C9 128°", "delta_e_ev": 0.050}

**CC(=O)CC/C=C/C1CCC1**

{"conformer": "1", "shape": "C1-C2-C4-C5 -168°; C2-C4-C5-C6 68°; C4-C5-C6-C7 114°; C6-C7-C8-C9 -128°", "delta_e_ev": 0.000}
{"conformer": "2", "shape": "C1-C2-C4-C5 172°; C2-C4-C5-C6 176°; C4-C5-C6-C7 117°; C6-C7-C8-C9 -128°", "delta_e_ev": 0.010}
{"conformer": "3", "shape": "C1-C2-C4-C5 43°; C2-C4-C5-C6 63°; C4-C5-C6-C7 5°; C6-C7-C8-C9 127°", "delta_e_ev": 0.027}
{"conformer": "4", "shape": "C1-C2-C4-C5 -169°; C2-C4-C5-C6 67°; C4-C5-C6-C7 114°; C6-C7-C8-C9 49°", "delta_e_ev": 0.083}
{"conformer": "5", "shape": "C1-C2-C4-C5 180°; C2-C4-C5-C6 180°; C4-C5-C6-C7 0°; C6-C7-C8-C9 53°", "delta_e_ev": 0.113}